# Reaction enthalpies from bond strengths (computed, isolated molecules, 298.15 K, bond dissociation enthalpies in kcal/mol, ±0.5 kcal/mol)

COC(=O)CC(C)(O)O + hydrogen sulfide, S -> COC(=O)CC(O)(O)CS + hydrogen, [H][H]: ΔH 13.9 kcal/mol
  broken: C-H in COC(=O)CC(C)(O)O 103.6, S-H in hydrogen sulfide, S 90.9
  formed: C-S in COC(=O)CC(O)(O)CS 76.5, H-H in hydrogen, [H][H] 104.1